Conformers (calculated, gas phase, atoms numbered as in the SMILES, hydrogens last, ±0.004 eV):

COCCO/C=C\c1ccc(N)cc1:

conformer: shape, relative energy (eV)
1: C1-O2-C3-C4 -174°; O2-C3-C4-O5 74°; C3-C4-O5-C6 -83°; C4-O5-C6-C7 174°; C6-C7-C8-C9 -177°, 0.000
2: C1-O2-C3-C4 -166°; O2-C3-C4-O5 67°; C3-C4-O5-C6 78°; C4-O5-C6-C7 -138°; C6-C7-C8-C9 6°, 0.016
3: C1-O2-C3-C4 90°; O2-C3-C4-O5 -66°; C3-C4-O5-C6 -73°; C4-O5-C6-C7 161°; C6-C7-C8-C9 -172°, 0.020
4: C1-O2-C3-C4 173°; O2-C3-C4-O5 -65°; C3-C4-O5-C6 -76°; C4-O5-C6-C7 147°; C6-C7-C8-C9 173°, 0.022
5: C1-O2-C3-C4 -177°; O2-C3-C4-O5 70°; C3-C4-O5-C6 174°; C4-O5-C6-C7 170°; C6-C7-C8-C9 175°, 0.024

O=P(O)(O)O[C@@H]1CCCO1:

1: O1-P2-O3-H11 2°; O1-P2-O4-H12 62°; O1-P2-O5-C6 -72°; P2-O5-C6-C7 120°; hydrogen bond O4-H···O10 2.15 Å, 0.000
2: O1-P2-O3-H11 146°; O1-P2-O4-H12 -15°; O1-P2-O5-C6 178°; P2-O5-C6-C7 180°; hydrogen bond O3-H···O10 1.84 Å, 0.000
3: O1-P2-O3-H11 -17°; O1-P2-O4-H12 145°; O1-P2-O5-C6 179°; P2-O5-C6-C7 -177°; hydrogen bond O4-H···O10 1.85 Å, 0.034
4: O1-P2-O3-H11 60°; O1-P2-O4-H12 179°; O1-P2-O5-C6 -69°; P2-O5-C6-C7 117°; hydrogen bond O3-H···O10 2.18 Å, 0.043
5: O1-P2-O3-H11 -77°; O1-P2-O4-H12 -168°; O1-P2-O5-C6 52°; P2-O5-C6-C7 -179°; hydrogen bond O3-H···O10 2.07 Å, 0.058

COC(=O)CC(=O)C(=O)Cc1ccco1:

1: C1-O2-C3-O4 0°; O2-C3-C5-C6 176°; C3-C5-C6-O7 118°; C5-C6-C8-O9 -29°; C6-C8-C10-C11 171°, 0.000
2: C1-O2-C3-O4 0°; O2-C3-C5-C6 165°; C3-C5-C6-O7 125°; C5-C6-C8-O9 -25°; C6-C8-C10-C11 -69°, 0.001
3: C1-O2-C3-O4 1°; O2-C3-C5-C6 166°; C3-C5-C6-O7 122°; C5-C6-C8-O9 -25°; C6-C8-C10-C11 176°, 0.001
4: C1-O2-C3-O4 1°; O2-C3-C5-C6 -9°; C3-C5-C6-O7 -112°; C5-C6-C8-O9 26°; C6-C8-C10-C11 78°, 0.013
5: C1-O2-C3-O4 -2°; O2-C3-C5-C6 -19°; C3-C5-C6-O7 120°; C5-C6-C8-O9 -12°; C6-C8-C10-C11 176°, 0.041